Deprotonation enthalpies, calculated (isolated molecules, 298.15 K, machine-learned potential, ±2 kJ/mol)

C#CCC(N)(O)CC

ion formed: atom, deprotonation enthalpy (kJ/mol)
C#CCC(N)([O-])CC: O, 1532.9
[C-]#CCC(N)(O)CC: C, 1552.1
C#CCC([NH-])(O)CC: N, 1584.8

C#CCC(N)(O)CCl

C#CCC(N)([O-])CCl: O, 1493.1
[C-]#CCC(N)(O)CCl: C, 1526.3
C#CCC([NH-])(O)CCl: N, 1557.6

C#CCC(N)(O)CS(C)(=O)=O

C#CCC(N)([O-])CS(C)(=O)=O: O, 1464.4
C#CCC(N)(O)CS([CH2-])(=O)=O: C, 1494.0
C#CCC(N)(O)[CH-]S(C)(=O)=O: C, 1503.6
[C-]#CCC(N)(O)CS(C)(=O)=O: C, 1520.2
C#CCC([NH-])(O)CS(C)(=O)=O: N, 1529.6

C#CCC(N)(O)S(C)=O

C#CCC(N)(O)S([CH2-])=O: C, 1523.4
[C-]#CCC(N)(O)S(C)=O: C, 1526.4